# Mushroom cut from magnesium oxide, Mg13O13, calculated

Root-mean-square spreads of the atoms along three axes (Å): as cut 3.1 × 1.8 × 1.4, relaxed 3.2 × 1.6 × 1.0

Energy released: 15.8 eV, ±2%

As cut (Å):
O -4.15 -2.09 8.30
Mg -4.15 0.01 8.33
O -4.14 2.10 8.32
Mg -2.08 -2.11 8.31
O -2.08 -2.10 10.39
O -2.09 0.01 0.00
Mg -2.07 -0.01 2.08
O -2.12 0.01 4.18
Mg -2.06 0.03 6.24
O -2.06 -0.04 8.36
Mg -2.07 -0.04 10.39
Mg -2.07 2.10 8.34
O -2.06 2.09 10.40
O 0.02 -2.08 8.30
Mg -0.01 -2.11 10.39
Mg 0.03 -0.01 0.02
O 0.02 0.00 2.04
Mg -0.01 -0.01 4.17
O 0.01 -0.01 6.30
Mg -0.00 0.02 8.29
O -0.00 -0.00 10.38
O -0.01 2.10 8.35
Mg 0.05 2.10 10.38
Mg 2.09 -2.06 8.29
O 2.10 0.01 8.29
Mg 2.08 2.05 8.34

Relaxed (Å):
O (-2.69, -1.41, 6.93); Mg (-3.86, 0.02, 7.44); O (-2.67, 1.43, 6.94); Mg (-2.16, -1.57, 8.81); O (-2.10, -1.71, 10.86); O (-1.83, 0.03, 0.44); Mg (-2.56, 0.02, 2.09); O (-1.99, 0.01, 3.82); Mg (-1.97, 0.01, 5.75); O (-3.48, 0.01, 9.23); Mg (-2.93, -0.00, 11.01); Mg (-2.13, 1.58, 8.83); O (-2.07, 1.69, 10.87); O (-0.07, -1.62, 8.83); Mg (-0.26, -1.59, 10.81); Mg (-0.03, 0.02, 0.76); O (0.93, 0.01, 2.28); Mg (-0.04, 0.01, 3.83); O (0.01, -0.00, 5.77); Mg (1.23, -0.03, 9.31); O (0.79, -0.03, 11.15); O (-0.05, 1.59, 8.85); Mg (-0.24, 1.54, 10.82); Mg (0.66, -1.30, 7.08); O (2.00, -0.03, 7.61); Mg (0.68, 1.27, 7.09)